Computed enthalpies of isomers of C6H17N5O (gas phase, 298.15 K, ±0.9 kJ/mol)

isomer: ΔH relative to the lowest isomer listed (kJ/mol)
NC[C@H](N)[C@@H]1CNCN[C@]1(N)O: 0.0
NC[C@H](N)[C@H]1CNCN[C@@]1(N)O: 0.8
NC[C@H](N)[C@@H]1CNCN[C@@]1(N)O: 5.6
NC[C@H](N)[C@H]1CNCN[C@]1(N)O: 12.4